Reaction enthalpies from bond strengths (computed, gas phase, 298.15 K, bond dissociation enthalpies in kJ/mol, ±2 kJ/mol):

CC(C)c1ccoc1 + OO → CO + CC(O)c1ccoc1
Broken: C-C in CC(C)c1ccoc1 326.8, O-O in OO 209.5
Formed: C-O in CO 384.1, C-O in CC(O)c1ccoc1 355.1
ΔH = 536.3 - 739.2 = -202.9 kJ/mol

CC(C)c1cocc1C(C)C + Cl → CC(C)c1cocc1C(C)CCl + [H][H]
Broken: C-H in CC(C)c1cocc1C(C)C 428.4, Cl-H in Cl 431.1
Formed: C-Cl in CC(C)c1cocc1C(C)CCl 361.9, H-H in [H][H] 435.4
ΔH = 859.5 - 797.3 = 62.2 kJ/mol

CC(C)c1cocc1C(N)=O + ClCl → CC(C)c1cocc1Cl + NC(=O)Cl
Broken: C-C in CC(C)c1cocc1C(N)=O 450.1, Cl-Cl in ClCl 242.0
Formed: C-Cl in CC(C)c1cocc1Cl 421.0, C-Cl in NC(=O)Cl 353.2
ΔH = 692.1 - 774.2 = -82.1 kJ/mol

CC(C)c1cocc1C1CC1 + O → CC(C)O + c1cc(C2CC2)co1
Broken: C-C in CC(C)c1cocc1C1CC1 451.3, O-H in O 496.4
Formed: C-O in CC(C)O 398.9, C-H in c1cc(C2CC2)co1 500.3
ΔH = 947.7 - 899.2 = 48.5 kJ/mol

CC(C)c1cocc1[N+](=O)[O-] + ClCl → CC(C)Cl + O=[N+]([O-])c1cocc1Cl
Broken: C-C in CC(C)c1cocc1[N+](=O)[O-] 466.6, Cl-Cl in ClCl 242.0
Formed: C-Cl in CC(C)Cl 356.8, C-Cl in O=[N+]([O-])c1cocc1Cl 415.1
ΔH = 708.6 - 771.9 = -63.3 kJ/mol